Conformers (calculated, gas phase, atoms numbered as in the SMILES, hydrogens last, machine-learned potential, ±0.4 kJ/mol)

OCCn1cccc1SCc1ccnc2ccccc12

conformer: shape, relative energy (kJ/mol)
1: H21-O1-C2-C3 65°; O1-C2-C3-N4 -61°; C2-C3-N4-C5 90°; C7-C8-S9-C10 89°; C8-S9-C10-C11 72°, 0.00
2: H21-O1-C2-C3 59°; O1-C2-C3-N4 -61°; C2-C3-N4-C5 -68°; C7-C8-S9-C10 -90°; C8-S9-C10-C11 -71°, 3.57
3: H21-O1-C2-C3 175°; O1-C2-C3-N4 177°; C2-C3-N4-C5 -91°; C7-C8-S9-C10 -81°; C8-S9-C10-C11 -56°, 7.56
4: H21-O1-C2-C3 -74°; O1-C2-C3-N4 -65°; C2-C3-N4-C5 84°; C7-C8-S9-C10 89°; C8-S9-C10-C11 72°, 9.25
5: H21-O1-C2-C3 -55°; O1-C2-C3-N4 63°; C2-C3-N4-C5 34°; C7-C8-S9-C10 -75°; C8-S9-C10-C11 -52°, 9.61

C[C@@H](c1ccc2c(C(=O)O)onc2c1)n1cnc(OC[N+](=O)[O-])n1

1: C1-C2-C3-C4 66°; C6-C7-C8-O9 179°; C7-C8-O10-H31 180°; C1-C2-N15-C16 138°; N17-C18-O19-C20 -7°, 0.00
2: C1-C2-C3-C4 72°; C6-C7-C8-O9 -2°; C7-C8-O10-H31 -180°; C1-C2-N15-C16 -9°; N17-C18-O19-C20 -8°, 0.26
3: C1-C2-C3-C4 70°; C6-C7-C8-O9 -1°; C7-C8-O10-H31 -180°; C1-C2-N15-C16 -10°; N17-C18-O19-C20 7°, 0.73
4: C1-C2-C3-C4 60°; C6-C7-C8-O9 180°; C7-C8-O10-H31 -180°; C1-C2-N15-C16 132°; N17-C18-O19-C20 179°, 2.31
5: C1-C2-C3-C4 64°; C6-C7-C8-O9 180°; C7-C8-O10-H31 -180°; C1-C2-N15-C16 135°; N17-C18-O19-C20 -179°, 2.38

N#CC(O)(C#N)CC1CCC1

1: C2-C3-O4-H12 -61°; C2-C3-C7-C8 58°; C3-C7-C8-C9 76°, 0.00
2: C2-C3-O4-H12 -59°; C2-C3-C7-C8 -180°; C3-C7-C8-C9 -77°, 1.57
3: C2-C3-O4-H12 -63°; C2-C3-C7-C8 -61°; C3-C7-C8-C9 76°, 7.18
4: C2-C3-O4-H12 60°; C2-C3-C7-C8 179°; C3-C7-C8-C9 -78°, 8.86
5: C2-C3-O4-H12 -58°; C2-C3-C7-C8 67°; C3-C7-C8-C9 83°, 12.21

CO/C=C/C=C/C=C\[S@@](C)=O

1: C1-O2-C3-C4 0°; C3-C4-C5-C6 -179°; C5-C6-C7-C8 -178°; C7-C8-S9-C10 116°, 0.00
2: C1-O2-C3-C4 0°; C3-C4-C5-C6 180°; C5-C6-C7-C8 179°; C7-C8-S9-C10 -122°, 0.23
3: C1-O2-C3-C4 178°; C3-C4-C5-C6 -180°; C5-C6-C7-C8 -178°; C7-C8-S9-C10 115°, 8.18
4: C1-O2-C3-C4 -177°; C3-C4-C5-C6 -180°; C5-C6-C7-C8 179°; C7-C8-S9-C10 -121°, 9.56

CO\C=C/C=C/C=C/[S@@](C)=O

1: C1-O2-C3-C4 174°; C3-C4-C5-C6 -180°; C5-C6-C7-C8 -179°; C7-C8-S9-C10 -118°, 0.00
2: C1-O2-C3-C4 -176°; C3-C4-C5-C6 180°; C5-C6-C7-C8 179°; C7-C8-S9-C10 122°, 4.86
3: C1-O2-C3-C4 169°; C3-C4-C5-C6 180°; C5-C6-C7-C8 21°; C7-C8-S9-C10 -119°, 12.06
4: C1-O2-C3-C4 -175°; C3-C4-C5-C6 -180°; C5-C6-C7-C8 -21°; C7-C8-S9-C10 -118°, 12.21

CC(=O)O[C@@H]1[C@@H]2[C@@H](C(F)F)[C@H]12

1: C1-C2-O4-C5 -178°; C2-O4-C5-C6 166°; C6-C7-C8-F9 155°, 0.00
2: C1-C2-O4-C5 3°; C2-O4-C5-C6 150°; C6-C7-C8-F9 154°, 23.51